Calculated electron affinities of radicals (isolated molecules, 298.15 K, ±2 kJ/mol)

radical: anion; electron affinity (kJ/mol)
[C]#CC(=C=O)Cc1ccc([N+](=O)[O-])cc1: [C-]#CC(=C=O)Cc1ccc([N+](=O)[O-])cc1; 310.4
N#CC1=CC(C#N)=N[N]1: N#Cc1cc(C#N)[n-]n1; 447.1
[C]#CCNC(=O)C(CC1CC1)C1CC1: [C-]#CCNC(=O)C(CC1CC1)C1CC1; 329.8
C#CC[N]C(=O)C(CC1CC1)C1CC1: C#CC[N-]C(=O)C(CC1CC1)C1CC1; 296.5
C#CCNC(=O)[C](CC1CC1)C1CC1: C#CCNC(=O)[C-](CC1CC1)C1CC1; 153.0
COc1cccc(O[CH]S(C)(=O)=O)c1: COc1cccc(O[CH-]S(C)(=O)=O)c1; 219.0
[CH2]S(=O)(=O)COc1cccc(OC)c1: [CH2-]S(=O)(=O)COc1cccc(OC)c1; 242.9